Bonds broken and formed (computed, gas phase, 298.15 K, bond dissociation enthalpies in kcal/mol, from a machine-learned potential, ±0.5 kcal/mol)

Fc1ccc(C(F)(F)F)s1 + hydrogen peroxide, OO -> Oc1ccc(F)s1 + OC(F)(F)F; broken C-C in Fc1ccc(C(F)(F)F)s1 113.3, O-O in hydrogen peroxide, OO 50.1; formed C-O in Oc1ccc(F)s1 110.1, C-O in OC(F)(F)F 114.6; ΔH 163.4 - 224.7 = -61.3 kcal/mol

CSCCCC(C)=O + hydrogen peroxide, OO -> CC(=O)CO + CSCCO; broken C-C in CSCCCC(C)=O 84.8, O-O in hydrogen peroxide, OO 50.1; formed C-O in CC(=O)CO 90.4, C-O in CSCCO 95.0; ΔH 134.9 - 185.4 = -50.5 kcal/mol